**Conformers (calculated, gas phase, atoms numbered as in the SMILES, hydrogens last, ±0.004 eV)**

**CO/C=C(\Oc1ccccc1)C1CC1**

conformer  shape                                                                       ΔE (eV)
1          C1-O2-C3-C4 -15°; C3-C4-O5-C6 116°; C4-O5-C6-C7 161°; C3-C4-C12-C13 36°     0.000
2          C1-O2-C3-C4 -19°; C3-C4-O5-C6 -94°; C4-O5-C6-C7 24°; C3-C4-C12-C13 33°      0.019
3          C1-O2-C3-C4 -164°; C3-C4-O5-C6 -107°; C4-O5-C6-C7 15°; C3-C4-C12-C13 -101°  0.022
4          C1-O2-C3-C4 166°; C3-C4-O5-C6 -92°; C4-O5-C6-C7 -174°; C3-C4-C12-C13 -100°  0.028

**C#Cc1cc(C2CC2)n[nH]1**

conformer  shape             ΔE (eV)
1          C4-C5-C6-C7 145°  0.000
2          C4-C5-C6-C7 -36°  0.014

**COCOC[Si](C)(C)C**

conformer  shape                                                                     ΔE (eV)
1          C1-O2-C3-O4 64°; O2-C3-O4-C5 66°; C3-O4-C5-Si6 -174°; O4-C5-Si6-C7 -179°  0.000
2          C1-O2-C3-O4 63°; O2-C3-O4-C5 67°; C3-O4-C5-Si6 102°; O4-C5-Si6-C7 -59°    0.086
3          C1-O2-C3-O4 67°; O2-C3-O4-C5 -179°; C3-O4-C5-Si6 180°; O4-C5-Si6-C7 -62°  0.108
4          C1-O2-C3-O4 -176°; O2-C3-O4-C5 68°; C3-O4-C5-Si6 179°; O4-C5-Si6-C7 179°  0.127